# Geometry and vibrations (calculated, isolated molecules, Å, at the energy minimum)

## COc1ccc(COC(=O)CC2CCC2)cc1, C14H18O3

35
COc1ccc(COC(=O)CC2CCC2)cc1 C14H18O3
C -3.526 3.144 0.082
O -2.141 3.312 0.318
C -1.486 2.274 0.898
C -0.118 2.467 1.112
C 0.635 1.466 1.697
C 0.050 0.254 2.077
C 0.898 -0.847 2.635
O 1.653 -1.474 1.572
C 0.955 -2.340 0.810
O -0.144 -2.744 1.095
C 1.692 -2.649 -0.461
C 1.719 -1.399 -1.329
C 2.029 -1.531 -2.835
C 0.994 -0.413 -3.091
C 0.374 -0.740 -1.714
C -1.309 0.075 1.858
C -2.086 1.076 1.276
H -3.864 4.064 -0.382
H -4.069 2.986 1.015
H -3.712 2.306 -0.591
H 0.325 3.406 0.815
H 1.694 1.620 1.856
H 0.296 -1.599 3.140
H 1.658 -0.464 3.310
H 2.707 -2.977 -0.233
H 1.158 -3.453 -0.965
H 2.371 -0.652 -0.876
H 1.673 -2.488 -3.218
H 3.055 -1.373 -3.163
H 1.465 0.568 -3.086
H 0.359 -0.500 -3.969
H 0.013 0.080 -1.095
H -0.410 -1.493 -1.802
H -1.768 -0.867 2.125
H -3.139 0.905 1.119

Harmonic vibrations (cm^-1): 20, 32, 37, 59, 76, 93, 112, 147, 165, 206, 231, 267, 290, 310, 362, 383, 401, 424, 429, 479, 526, 569, 605, 645, 673, 725, 733, 772, 781, 808, 826, 835, 852, 863, 901, 921, 937, 958, 971, 977, 985, 1003, 1026, 1033, 1069, 1082, 1112, 1130, 1131, 1183, 1196, 1201, 1207, 1214, 1245, 1258, 1259, 1264, 1273, 1279, 1288, 1293, 1301, 1332, 1338, 1360, 1388, 1403, 1457, 1479, 1480, 1483, 1491, 1499, 1507, 1518, 1518, 1557, 1631, 1665, 1788, 3023, 3051, 3054, 3061, 3068, 3068, 3089, 3092, 3111, 3114, 3125, 3132, 3149, 3159, 3175, 3196, 3206, 3222
Zero-point energy: 8.085 eV
Entropy at 298.15 K (vibrations below 60 cm^-1 counted as 60): 541.5 J/(mol K)
Rotational constants (GHz): 0.646, 0.317, 0.251

## COc1ccc(COC(=O)C[C@H]2CO2)cc1, C12H14O4

30
COc1ccc(COC(=O)C[C@H]2CO2)cc1 C12H14O4
C -1.192 -4.040 2.591
O 0.117 -3.711 2.166
C 0.227 -2.860 1.113
C 1.532 -2.568 0.707
C 1.747 -1.715 -0.358
C 0.674 -1.132 -1.041
C 0.927 -0.189 -2.175
O 1.274 1.133 -1.694
C 0.237 1.925 -1.385
O -0.919 1.627 -1.555
C 0.712 3.226 -0.795
C -0.418 4.188 -0.586
C -1.127 4.248 0.685
O -0.156 5.244 0.339
C -0.617 -1.428 -0.626
C -0.852 -2.291 0.444
H -1.071 -4.723 3.424
H -1.734 -3.153 2.923
H -1.753 -4.531 1.795
H 2.354 -3.026 1.238
H 2.760 -1.495 -0.669
H 1.796 -0.492 -2.753
H 0.060 -0.108 -2.825
H 1.476 3.652 -1.447
H 1.198 3.012 0.158
H -0.950 4.499 -1.477
H -2.150 4.598 0.711
H -0.829 3.581 1.485
H -1.454 -0.971 -1.135
H -1.867 -2.502 0.741

Harmonic vibrations (cm^-1): 17, 26, 33, 59, 75, 93, 132, 140, 215, 222, 262, 287, 315, 365, 389, 393, 424, 438, 491, 527, 577, 606, 646, 707, 728, 774, 826, 830, 841, 863, 874, 897, 908, 959, 978, 982, 1017, 1026, 1033, 1082, 1086, 1130, 1131, 1157, 1180, 1183, 1196, 1207, 1214, 1237, 1250, 1282, 1295, 1300, 1337, 1361, 1371, 1414, 1455, 1458, 1475, 1480, 1498, 1507, 1518, 1540, 1558, 1631, 1665, 1785, 3023, 3062, 3090, 3092, 3106, 3114, 3150, 3152, 3159, 3177, 3194, 3207, 3212, 3222
Zero-point energy: 6.628 eV
Entropy at 298.15 K (vibrations below 60 cm^-1 counted as 60): 526.0 J/(mol K)
Rotational constants (GHz): 0.951, 0.228, 0.204

## COc1ccc(COC(=O)CCC#N)cc1, C12H13NO3

29
COc1ccc(COC(=O)CCC#N)cc1 C12H13NO3
C 3.315 3.198 2.200
O 2.122 2.559 2.611
C 1.268 2.161 1.635
C 0.105 1.521 2.071
C -0.828 1.077 1.152
C -0.628 1.267 -0.218
C -1.622 0.772 -1.220
O -1.221 -0.508 -1.777
C -1.547 -1.583 -1.053
O -2.192 -1.556 -0.035
C -0.995 -2.836 -1.681
C -1.453 -4.073 -0.919
C -0.901 -5.290 -1.511
N -0.452 -6.238 -1.999
C 0.530 1.909 -0.638
C 1.484 2.357 0.273
H 3.920 2.540 1.574
H 3.857 3.431 3.110
H 3.102 4.120 1.657
H -0.041 1.382 3.132
H -1.719 0.569 1.492
H -1.669 1.425 -2.086
H -2.610 0.665 -0.781
H 0.093 -2.761 -1.686
H -1.307 -2.874 -2.724
H -2.539 -4.141 -0.921
H -1.143 -4.013 0.123
H 0.700 2.066 -1.696
H 2.371 2.853 -0.087

Harmonic vibrations (cm^-1): 17, 28, 40, 62, 76, 90, 108, 139, 183, 229, 242, 271, 296, 341, 366, 368, 423, 433, 482, 523, 528, 571, 603, 646, 708, 728, 775, 790, 824, 842, 864, 887, 954, 961, 983, 986, 1020, 1033, 1047, 1082, 1086, 1133, 1183, 1195, 1198, 1212, 1213, 1250, 1284, 1300, 1317, 1322, 1337, 1362, 1396, 1430, 1458, 1471, 1480, 1482, 1498, 1507, 1518, 1558, 1630, 1665, 1788, 2300, 3024, 3071, 3086, 3092, 3093, 3113, 3135, 3153, 3160, 3175, 3195, 3210, 3222
Zero-point energy: 6.314 eV
Entropy at 298.15 K (vibrations below 60 cm^-1 counted as 60): 533.1 J/(mol K)
Rotational constants (GHz): 1.052, 0.200, 0.187